Enthalpies of isomers (calculated, isolated molecules, 298.15 K, from a machine-learned potential, ±0.3 kcal/mol)

C4H8N2O3:

isomer: enthalpy above the lowest of these (kcal/mol)
NCNC(=O)OCC=O: 22.1
COC(=O)NCC(N)=O: 0.0

C4H7NO4S:

C[S@@](=O)C[C@H](N=O)C(=O)O: 36.7
CS(=O)(=O)[C@@H]1C[C@H]1[N+](=O)[O-]: 63.7
O=CCNS(=O)(=O)CC=O: 0.0

C15H15N3:

C=C[C@@H](N/C=C\c1ccncc1)c1ccncc1: 0.2
C=C[C@@H](N/C=C/c1ccncc1)c1ccncc1: 0.0

C11H25N3Si:

C[Si](C)(C)N1CC[C@@H]2[C@H](CC[C@H]2NN)C1: 1.3
C[Si](C)(C)N1CC[C@@H]2[C@@H](CC[C@H]2NN)C1: 0.0
C[Si](C)(C)N1CC[C@@H]2[C@H](CC[C@@H]2NN)C1: 2.0
C[Si](C)(C)N1CC[C@@H]2[C@@H](CC[C@@H]2NN)C1: 0.8

C9H14ClN3O:

CN1CC[C@@H]2OCNC[C@]2(Cl)[C@@H]1C#N: 5.3
CN1CC[C@@H]2OCNC[C@@]2(Cl)[C@@H]1C#N: 1.1
CN1CC[C@@H]2OCNC[C@]2(Cl)[C@H]1C#N: 0.0
CN1CC[C@@H]2OCNC[C@@]2(Cl)[C@H]1C#N: 4.9

C12H13NO3:

CO/C(Cc1ccco1)=N/Cc1ccco1: 0.0
CO/C(Cc1ccco1)=N\Cc1ccco1: 4.1

C15H23ClNO4P:

C[C@@H](O[C@@H](O)[C@@H]1Cc2cc(Cl)[nH]c2C[C@@H]1C(=O)CO)P(C)C: 4.0
C[C@@H](O[C@H](O)[C@@H]1Cc2cc(Cl)[nH]c2C[C@H]1C(=O)CO)P(C)C: 3.3
C[C@@H](O[C@@H](O)[C@H]1Cc2cc(Cl)[nH]c2C[C@@H]1C(=O)CO)P(C)C: 2.2
C[C@@H](O[C@@H](O)[C@@H]1Cc2cc(Cl)[nH]c2C[C@H]1C(=O)CO)P(C)C: 0.0

C13H17N3O4S:

COC(=O)/C(=C/[C@@H]1C[C@]2(OC)SCC[C@@H]2N1)c1conn1: 0.0
COC(=O)/C(=C/[C@@H]1C[C@@]2(OC)SCC[C@H]2N1)c1conn1: 0.3
COC(=O)/C(=C/[C@@H]1C[C@@]2(OC)SCC[C@@H]2N1)c1conn1: 7.9
COC(=O)/C(=C/[C@@H]1C[C@]2(OC)SCC[C@H]2N1)c1conn1: 6.8